Calculated positions (Å) and forces (eV/Å, ±0.009), distorted molecules. Atoms in the order of the SMILES, hydrogens last

**O=C(/C=C/c1ccc(F)cc1)Cc1ccccc1**

Energy above the relaxed shape: 2.210 eV

{"atoms": ["O", "C", "C", "C", "C", "C", "C", "C", "F", "C", "C", "C", "C", "C", "C", "C", "C", "C", "H", "H", "H", "H", "H", "H", "H", "H", "H", "H", "H", "H", "H"],
 "positions": [[1.169, 1.934, 2.286], [0.23, 1.461, 1.749], [0.169, 1.119, 0.278], [1.287, 1.279, -0.407], [1.498, 0.936, -1.893], [0.62, 0.292, -2.577], [0.762, -0.042, -3.93], [1.976, 0.413, -4.488], [2.153, 0.155, -5.833], [2.889, 1.119, -3.817], [2.65, 1.411, -2.439], [-1.107, 1.169, 2.511], [-1.44, -0.255, 2.428], [-2.679, -0.696, 1.8], [-2.966, -2.056, 1.767], [-2.065, -2.93, 2.334], [-0.948, -2.484, 2.926], [-0.54, -1.091, 3.014], [-0.717, 0.615, -0.123], [2.14, 1.761, 0.051], [-0.381, -0.135, -2.165], [0.052, -0.582, -4.48], [3.826, 1.464, -4.313], [3.405, 1.923, -2.0], [-1.904, 1.83, 2.015], [-0.948, 1.541, 3.515], [-3.313, 0.022, 1.327], [-3.842, -2.353, 1.282], [-2.226, -4.077, 2.328], [-0.249, -3.292, 3.41], [0.242, -0.847, 3.487]],
 "forces": [[1.966, 0.84, 0.995], [-3.403, -0.899, -1.165], [-0.156, -0.491, 1.102], [0.657, -0.142, -2.609], [2.553, 3.456, 6.383], [-6.721, -4.775, -3.472], [2.502, 1.545, 1.054], [-2.532, -1.616, -2.445], [0.155, 0.206, 1.09], [2.172, 1.545, 1.504], [-0.255, -1.659, -4.286], [0.018, 2.577, -1.516], [-1.789, 0.51, -0.507], [2.201, -0.599, 0.955], [0.553, 1.848, -0.026], [-1.121, -3.272, -0.333], [4.323, -0.166, 2.406], [-7.439, -5.476, -3.811], [0.313, 0.35, 0.2], [-0.005, -0.071, 0.266], [1.988, 1.08, -0.165], [-0.719, -0.539, -0.598], [-0.977, -0.345, 0.425], [1.687, 1.472, 1.91], [1.0, -0.87, 0.65], [-0.13, -0.108, 0.274], [-0.277, 0.351, -0.049], [-1.142, -0.688, -0.538], [0.05, 2.163, -0.083], [-1.318, 1.696, -0.96], [5.848, 2.083, 3.349]]}

**CN(Cc1ccc([N+](=O)[O-])cc1)[N+](=O)[O-]**

Energy above the relaxed shape: 0.701 eV

{"atoms": ["C", "N", "C", "C", "C", "C", "C", "N", "O", "O", "C", "C", "N", "O", "O", "H", "H", "H", "H", "H", "H", "H", "H", "H"],
 "positions": [[-1.195, -1.383, -2.157], [-0.023, -1.95, -1.51], [0.026, -1.942, -0.046], [0.061, -0.552, 0.541], [1.275, 0.116, 0.714], [1.413, 1.477, 1.228], [0.101, 2.025, 1.53], [0.121, 3.398, 2.054], [1.212, 3.928, 2.208], [-0.954, 3.925, 2.301], [-1.12, 1.389, 1.38], [-1.129, 0.093, 0.884], [1.172, -1.65, -2.138], [1.102, -1.238, -3.284], [2.203, -1.865, -1.518], [-1.186, -0.292, -2.145], [-1.249, -1.729, -3.181], [-2.059, -1.746, -1.605], [0.89, -2.521, 0.26], [-0.872, -2.464, 0.277], [2.198, -0.38, 0.454], [2.228, 1.948, 1.354], [-2.029, 1.904, 1.651], [-2.072, -0.425, 0.768]],
 "forces": [[-0.019, -0.009, 0.022], [0.019, -0.005, 0.008], [0.049, 0.029, -0.007], [0.096, 0.403, 0.158], [1.321, 2.053, 0.698], [-9.895, -5.726, -1.522], [2.636, 0.104, -0.137], [-0.283, 0.092, 0.048], [-0.037, 0.011, 0.008], [-0.008, 0.081, 0.038], [0.376, -0.141, -0.08], [-0.014, -0.017, -0.014], [0.01, 0.01, -0.002], [-0.003, -0.007, 0.0], [-0.008, -0.014, -0.01], [0.003, 0.012, -0.002], [-0.003, -0.007, -0.005], [0.005, 0.005, -0.014], [-0.002, -0.002, -0.006], [0.009, 0.013, 0.007], [-0.044, -0.202, -0.069], [5.754, 3.277, 0.868], [0.053, 0.043, 0.011], [-0.015, -0.001, 0.001]]}

**CCC(=O)OCC(C)(C)C**

Energy above the relaxed shape: 0.448 eV

{"atoms": ["C", "C", "C", "O", "O", "C", "C", "C", "C", "C", "H", "H", "H", "H", "H", "H", "H", "H", "H", "H", "H", "H", "H", "H", "H", "H"],
 "positions": [[-0.362, 3.637, 2.252], [-0.219, 2.143, 2.036], [-0.189, 1.774, 0.577], [-0.285, 2.626, -0.434], [-0.05, 0.447, 0.416], [-0.005, 0.001, -0.949], [0.154, -1.51, -0.969], [0.197, -1.936, -2.434], [-1.035, -2.171, -0.276], [1.453, -1.911, -0.276], [-0.378, 3.866, 3.316], [-1.281, 4.008, 1.805], [0.465, 4.176, 1.794], [-1.04, 1.591, 2.496], [0.693, 1.756, 2.491], [0.831, 0.491, -1.451], [-0.926, 0.306, -1.449], [0.305, -3.018, -2.507], [1.04, -1.476, -2.952], [-0.718, -1.653, -2.955], [-0.942, -3.256, -0.32], [-1.09, -1.876, 0.771], [-1.972, -1.892, -0.76], [2.311, -1.441, -0.759], [1.588, -2.992, -0.325], [1.445, -1.614, 0.771]],
 "forces": [[0.004, 0.07, 0.04], [-0.027, 0.235, -0.326], [-0.357, 3.12, -4.296], [0.477, -4.221, 4.887], [-0.094, 0.946, -0.152], [0.02, -0.075, -0.212], [-0.029, -0.016, 0.032], [0.01, 0.017, -0.005], [0.008, -0.008, -0.003], [0.011, 0.008, -0.002], [0.001, -0.011, 0.007], [0.017, -0.02, -0.007], [-0.022, -0.027, 0.0], [-0.028, -0.025, -0.028], [0.028, -0.015, -0.032], [-0.033, 0.008, 0.043], [0.016, 0.017, 0.036], [0.006, 0.007, 0.002], [-0.007, -0.01, 0.001], [-0.004, 0.002, 0.002], [0.002, 0.002, 0.001], [-0.006, 0.0, 0.008], [-0.003, 0.003, -0.002], [0.004, -0.003, 0.0], [-0.002, -0.002, 0.006], [0.004, -0.007, 0.001]]}

**C#CC/C(O)=C\C(=O)COC(C)=O**

Energy above the relaxed shape: 8.233 eV

{"atoms": ["C", "C", "C", "C", "O", "C", "C", "O", "C", "O", "C", "C", "O", "H", "H", "H", "H", "H", "H", "H", "H", "H", "H"],
 "positions": [[0.103, 4.389, -2.769], [0.135, 3.361, -1.917], [0.21, 2.192, -1.281], [-1.226, 1.57, -0.966], [-2.334, 2.182, -1.771], [-1.483, 0.435, -0.279], [-0.469, -0.382, 0.456], [0.648, 0.122, 0.629], [-1.052, -1.397, 1.171], [0.082, -2.168, 1.826], [0.955, -2.879, 1.058], [2.216, -3.152, 2.059], [0.929, -2.889, 0.077], [-0.096, 5.331, -3.257], [0.447, 2.566, -0.044], [1.0, 1.439, -1.606], [-1.861, 3.053, -2.237], [-2.515, 0.031, -0.358], [-1.703, -1.213, 1.834], [-1.388, -2.249, 0.319], [2.688, -2.281, 2.31], [1.774, -3.709, 3.005], [2.883, -3.916, 1.502]],
 "forces": [[-0.2, -5.963, 5.128], [-0.229, 10.495, -8.542], [-0.288, -3.841, 7.01], [-0.957, 0.834, -3.284], [4.267, 1.482, 0.749], [-0.709, -0.327, -0.916], [1.036, 7.441, -1.674], [-0.397, -1.603, -0.31], [6.04, -10.091, -4.943], [-2.947, 1.209, 2.536], [3.501, 2.953, 37.709], [-2.929, -5.71, -0.704], [-0.899, -2.171, -38.745], [0.239, -0.411, 0.269], [0.054, -1.387, -3.233], [-1.199, 0.958, 0.585], [-1.592, -3.09, 1.681], [0.726, 0.454, 0.167], [-4.831, 1.427, 4.703], [-0.014, 2.397, 2.122], [1.025, 2.164, 0.483], [1.134, 1.33, -1.796], [-0.828, 1.45, 1.004]]}